Conformers (calculated, isolated molecules, atoms numbered as in the SMILES, hydrogens last, from a machine-learned potential, ±0.4 kJ/mol)

CCO[C@H]1CCCC[C@@H]2NCCC[C@H]21

conformer: shape | ΔE (kJ/mol)
1: C1-C2-O3-C4 180°; C2-O3-C4-C5 162°; C8 on C9 equatorial; C4 on C14 equatorial | 0.00
2: C1-C2-O3-C4 -177°; C2-O3-C4-C5 81°; C8 on C9 equatorial; C4 on C14 equatorial | 1.54
3: C1-C2-O3-C4 171°; C2-O3-C4-C5 65°; C8 on C9 equatorial; C4 on C14 equatorial | 1.60
4: C1-C2-O3-C4 84°; C2-O3-C4-C5 76°; C8 on C9 equatorial; C4 on C14 equatorial | 3.23
5: C1-C2-O3-C4 -84°; C2-O3-C4-C5 160°; C8 on C9 equatorial; C4 on C14 equatorial | 6.23

CCO[C@H]1CCCC[C@H]2NOC[C@]2(C[C@@H]2CO2)C1

1: C1-C2-O3-C4 -83°; C2-O3-C4-C5 154°; C12-C13-C14-C15 49°; C13-C14-C15-C16 156°; hydrogen bond N10-H···O17 2.15 Å | 0.00
2: C1-C2-O3-C4 85°; C2-O3-C4-C5 87°; C12-C13-C14-C15 -71°; C13-C14-C15-C16 145° | 1.66
3: C1-C2-O3-C4 -179°; C2-O3-C4-C5 157°; C12-C13-C14-C15 -175°; C13-C14-C15-C16 149° | 1.87
4: C1-C2-O3-C4 -176°; C2-O3-C4-C5 76°; C12-C13-C14-C15 49°; C13-C14-C15-C16 155°; hydrogen bond N10-H···O17 2.22 Å | 2.15

CCO[C@H]1CCCC[C@H]2NOC[C@@]2(C[C@@H]2CO2)C1

1: C1-C2-O3-C4 81°; C2-O3-C4-C5 85°; C12-C13-C14-C15 65°; C13-C14-C15-C16 -101° | 0.00
2: C1-C2-O3-C4 -180°; C2-O3-C4-C5 151°; C12-C13-C14-C15 -57°; C13-C14-C15-C16 -98° | 13.66
3: C1-C2-O3-C4 179°; C2-O3-C4-C5 80°; C12-C13-C14-C15 -38°; C13-C14-C15-C16 157° | 14.26
4: C1-C2-O3-C4 180°; C2-O3-C4-C5 159°; C12-C13-C14-C15 34°; C13-C14-C15-C16 137° | 19.78
5: C1-C2-O3-C4 -164°; C2-O3-C4-C5 -56°; C12-C13-C14-C15 -178°; C13-C14-C15-C16 139° | 22.94

CCO[C@H]1CCCC[C@@H]2NOC[C@]2(C[C@@H]2CO2)C1

1: C1-C2-O3-C4 168°; C2-O3-C4-C5 67°; C12-C13-C14-C15 -67°; C13-C14-C15-C16 147° | 0.00
2: C1-C2-O3-C4 85°; C2-O3-C4-C5 89°; C12-C13-C14-C15 -63°; C13-C14-C15-C16 148° | 6.27
3: C1-C2-O3-C4 167°; C2-O3-C4-C5 61°; C12-C13-C14-C15 -49°; C13-C14-C15-C16 -84° | 13.77
4: C1-C2-O3-C4 -79°; C2-O3-C4-C5 162°; C12-C13-C14-C15 56°; C13-C14-C15-C16 152°; hydrogen bond N10-H···O17 2.16 Å | 24.24

CCO[C@H]1CCCCC[C@H]1C#COc1nnno1

1: C1-C2-O3-C4 -171°; C2-O3-C4-C5 172°; C12-O13-C14-N15 1° | 0.00
2: C1-C2-O3-C4 -171°; C2-O3-C4-C5 174°; C12-O13-C14-N15 0° | 0.64
3: C1-C2-O3-C4 84°; C2-O3-C4-C5 85°; C12-O13-C14-N15 1° | 5.87
4: C1-C2-O3-C4 -168°; C2-O3-C4-C5 167°; C12-O13-C14-N15 0° | 6.59
5: C1-C2-O3-C4 -178°; C2-O3-C4-C5 88°; C12-O13-C14-N15 180° | 7.95

CCO[C@H]1CCCCC[C@@H]1C#COc1nnno1

1: C1-C2-O3-C4 178°; C2-O3-C4-C5 149°; C12-O13-C14-N15 0° | 0.00
2: C1-C2-O3-C4 -174°; C2-O3-C4-C5 161°; C12-O13-C14-N15 0° | 0.97
3: C1-C2-O3-C4 172°; C2-O3-C4-C5 65°; C12-O13-C14-N15 179° | 1.72
4: C1-C2-O3-C4 179°; C2-O3-C4-C5 72°; C12-O13-C14-N15 179° | 3.28
5: C1-C2-O3-C4 83°; C2-O3-C4-C5 82°; C12-O13-C14-N15 1° | 4.41